Calculated reaction energies (gas phase, 298.15 K, from a machine-learned potential, ±3 kJ/mol):

reaction: type | heat of reaction (kJ/mol) | ΔG (kJ/mol)
NCNC(=O)NCC=O + O (water) ⇌ NCC=O + NCNC(=O)O: hydrolysis of the C(=O)-N bond | 9 | -1
NCNC(=O)NCC=O + CO (methanol) ⇌ COC(O)CNC(=O)NCN: addition of methanol to the carbonyl group | -68 | -11
NCNC(=O)NCC=O + NO (hydroxylamine) ⇌ NCNC(=O)NCC=NO + O (water): oxime formation | -47 | -45
NCNC(=O)NCC=O + CN (methylamine) ⇌ CN=CCNC(=O)NCN + O (water): imine formation with methylamine | -22 | -17